Enthalpies of homolysis (computed, isolated molecules, 298.15 K, ±0.4 kcal/mol)

Sc1ccc(S)nn1:

bond	radicals formed	enthalpy of homolysis (kcal/mol)
S-H	[S]c1ccc(S)nn1 + hydrogen atom, [H]	85.6
C-S	sulfanyl radical, [SH] + Sc1cc[c]nn1	86.2
C-H	Sc1[c]cc(S)nn1 + hydrogen atom, [H]	111.8

Sc1cccnn1:

bond	radicals formed	enthalpy of homolysis (kcal/mol)
C-S	sulfanyl radical, [SH] + [c]1cccnn1	86.0
S-H	[S]c1cccnn1 + hydrogen atom, [H]	87.4
C-H	Sc1cc[c]nn1 + hydrogen atom, [H]	109.4
C-H	Sc1[c]ccnn1 + hydrogen atom, [H]	111.4
C-H	Sc1c[c]cnn1 + hydrogen atom, [H]	111.6